## Heats of reaction (calculated, isolated molecules, 298.15 K, machine-learned potential, ±2 kJ/mol)

| reaction | reaction enthalpy (kJ/mol) | ΔG (kJ/mol) |
| --- | --- | --- |
| NCC1CNCCO1 + chlorine (ClCl) = NCC1(Cl)CNCCO1 + hydrogen chloride (Cl) | -151 | -147 |
| NCC1CNCCO1 + methane (C) = CC1CNCCO1 + methylamine (CN) | 18 | 9 |